# Deprotonation enthalpies, calculated (isolated molecules, 298.15 K, machine-learned potential, ±0.02 eV)

## CSC1CCOC1=O

ion formed: atom | deprotonation enthalpy (eV)
CS[C-]1CCOC1=O: C | 15.513

## CSC1COC(=O)C1N

CSC1COC(=O)[C-]1N: C | 15.468
CSC1COC(=O)C1[NH-]: N | 16.294

## C[Si](C)(C)C1CCOC1=O

C[Si](C)(C)[C-]1CCOC1=O: C | 15.515

## C[Si](C)(C)C1COC(=O)C1

C[Si](C)(C)C1[CH-]C(=O)OC1: C | 15.890